# Calculated conformers (gas phase, atoms numbered as in the SMILES, hydrogens last, ±0.4 kJ/mol)

## NC(=O)c1nc(Cc2ccccc2)cs1

conformer,shape,relative energy (kJ/mol)
1,H16-N1-C2-O3 -180°; N1-C2-C4-N5 0°; N5-C6-C7-C8 -179°; C6-C7-C8-C9 88°,0.00
2,H16-N1-C2-O3 -2°; N1-C2-C4-N5 -1°; N5-C6-C7-C8 -74°; C6-C7-C8-C9 -100°,4.01
3,H16-N1-C2-O3 -2°; N1-C2-C4-N5 -1°; N5-C6-C7-C8 82°; C6-C7-C8-C9 117°,4.32

## NCc1csc(C(=O)O)n1

conformer,shape,relative energy (kJ/mol)
1,H11-N1-C2-C3 58°; N1-C2-C3-C4 -118°; S5-C6-C7-O8 0°; C6-C7-O9-H16 0°; hydrogen bond O9-H···N10 2.12 Å,0.00
2,H11-N1-C2-C3 -176°; N1-C2-C3-C4 -114°; S5-C6-C7-O8 0°; C6-C7-O9-H16 0°; hydrogen bond O9-H···N10 2.12 Å,3.25
3,H11-N1-C2-C3 56°; N1-C2-C3-C4 122°; S5-C6-C7-O8 1°; C6-C7-O9-H16 -180°,7.05
4,H11-N1-C2-C3 -55°; N1-C2-C3-C4 -120°; S5-C6-C7-O8 0°; C6-C7-O9-H16 -180°,10.15
5,H11-N1-C2-C3 59°; N1-C2-C3-C4 -123°; S5-C6-C7-O8 178°; C6-C7-O9-H16 180°,10.96

## NCc1csc(CO)n1

conformer,shape,relative energy (kJ/mol)
1,H10-N1-C2-C3 -58°; N1-C2-C3-C4 -119°; S5-C6-C7-O8 177°; C6-C7-O8-H17 6°; hydrogen bond O8-H···N9 2.07 Å,0.00
2,H10-N1-C2-C3 -173°; N1-C2-C3-C4 -116°; S5-C6-C7-O8 -172°; C6-C7-O8-H17 -8°; hydrogen bond O8-H···N9 2.08 Å,3.76
3,H10-N1-C2-C3 56°; N1-C2-C3-C4 120°; S5-C6-C7-O8 -81°; C6-C7-O8-H17 61°,9.42

## NCc1csc(Cc2ccccc2)n1

conformer,shape,relative energy (kJ/mol)
1,H15-N1-C2-C3 58°; N1-C2-C3-C4 -117°; S5-C6-C7-C8 88°; C6-C7-C8-C9 -116°,0.00
2,H15-N1-C2-C3 57°; N1-C2-C3-C4 120°; S5-C6-C7-C8 -78°; C6-C7-C8-C9 -69°,0.14
3,H15-N1-C2-C3 59°; N1-C2-C3-C4 -120°; S5-C6-C7-C8 -86°; C6-C7-C8-C9 -68°,0.16
4,H15-N1-C2-C3 60°; N1-C2-C3-C4 -121°; S5-C6-C7-C8 -71°; C6-C7-C8-C9 -71°,0.38
5,H15-N1-C2-C3 173°; N1-C2-C3-C4 117°; S5-C6-C7-C8 81°; C6-C7-C8-C9 66°,3.97

## NCc1csc(Cl)n1

conformer,shape,relative energy (kJ/mol)
1,H9-N1-C2-C3 -56°; N1-C2-C3-C4 -121°,0.00
2,H9-N1-C2-C3 -173°; N1-C2-C3-C4 -120°,3.68
3,H9-N1-C2-C3 69°; N1-C2-C3-C4 -106°,10.83

## NCc1csc(N)n1

conformer,shape,relative energy (kJ/mol)
1,H9-N1-C2-C3 -56°; N1-C2-C3-C4 -120°; S5-C6-N7-H14 -166°,0.00
2,H9-N1-C2-C3 -55°; N1-C2-C3-C4 -121°; S5-C6-N7-H14 34°,4.34
3,H9-N1-C2-C3 -177°; N1-C2-C3-C4 -107°; S5-C6-N7-H14 165°,11.23